Deprotonation enthalpies (calculated, gas phase, 298.15 K, from a machine-learned potential, ±2 kJ/mol):

**CS(=O)(=O)CC(=O)C=CCCl**

| ion formed | atom | deprotonation enthalpy (kJ/mol) |
| --- | --- | --- |
| CS(=O)(=O)[CH-]C(=O)C=CCCl | C | 1394 |
| [CH2-]S(=O)(=O)CC(=O)C=CCCl | C | 1495 |

**NC(C(=O)OCC(F)(F)F)C(F)(F)F**

| ion formed | atom | deprotonation enthalpy (kJ/mol) |
| --- | --- | --- |
| N[C-](C(=O)OCC(F)(F)F)C(F)(F)F | C | 1445 |
| [NH-]C(C(=O)OCC(F)(F)F)C(F)(F)F | N | 1538 |